**Reaction energies (calculated, gas phase, 298.15 K, ±0.03 eV)**

{"reaction": "C#CCS(=O)(=O)NCC(C)(C)C + hydrogen, [H][H] ⇌ C=CCS(=O)(=O)NCC(C)(C)C", "type": "hydrogenation of the C#C bond to C=C", "heat_of_reaction_ev": -1.865, "gibbs_energy_of_reaction_ev": -1.483, "log10_k": 25.1}
{"reaction": "C#CCS(=O)(=O)NCC(C)(C)C + chlorine, ClCl ⇌ C#CCS(=O)(=O)NC(Cl)C(C)(C)C + hydrogen chloride, Cl", "type": "chlorination of a saturated carbon", "heat_of_reaction_ev": -1.391, "gibbs_energy_of_reaction_ev": -1.346, "log10_k": 22.8}
{"reaction": "C#CCS(=O)(=O)NCC(C)(C)C + chlorine, ClCl ⇌ C#CCS(=O)(=O)NCC(C)(C)CCl + hydrogen chloride, Cl", "type": "chlorination of a saturated carbon", "heat_of_reaction_ev": -1.267, "gibbs_energy_of_reaction_ev": -1.236, "log10_k": 20.9}
{"reaction": "C#CCS(=O)(=O)NCC(C)(C)C + methane, C ⇌ propyne, C#CC + CC(C)(C)CNS(C)(=O)=O", "type": "exchange of groups with methane", "heat_of_reaction_ev": 0.011, "gibbs_energy_of_reaction_ev": -0.061, "log10_k": 1.0}
{"reaction": "C#CCS(=O)(=O)NCC(C)=O + hydrogen, [H][H] ⇌ C=CCS(=O)(=O)NCC(C)=O", "type": "hydrogenation of the C#C bond to C=C", "heat_of_reaction_ev": -1.868, "gibbs_energy_of_reaction_ev": -1.472, "log10_k": 24.9}
{"reaction": "C#CCS(=O)(=O)NCC(C)=O + water, O ⇌ C#CCS(=O)(=O)NCC(C)(O)O", "type": "hydration of the carbonyl group", "heat_of_reaction_ev": -0.325, "gibbs_energy_of_reaction_ev": 0.209, "log10_k": -3.5}
{"reaction": "C#CCS(=O)(=O)NCC(C)=O + hydroxylamine, NO ⇌ C#CCS(=O)(=O)NCC(C)=NO + water, O", "type": "oxime formation", "heat_of_reaction_ev": -0.420, "gibbs_energy_of_reaction_ev": -0.368, "log10_k": 6.2}
{"reaction": "C#CCS(=O)(=O)NCC(C)=O + hydrogen cyanide, C#N ⇌ C#CCS(=O)(=O)NCC(C)(O)C#N", "type": "addition of hydrogen cyanide to the carbonyl group", "heat_of_reaction_ev": -0.469, "gibbs_energy_of_reaction_ev": 0.042, "log10_k": -0.7}
{"reaction": "C#CCS(=O)(=O)NCC(F)(F)F + chlorine, ClCl ⇌ C#CC(Cl)S(=O)(=O)NCC(F)(F)F + hydrogen chloride, Cl", "type": "chlorination of a saturated carbon", "heat_of_reaction_ev": -0.925, "gibbs_energy_of_reaction_ev": -0.902, "log10_k": 15.3}
{"reaction": "C#CCS(=O)(=O)NCC(F)(F)F + hydrogen, [H][H] ⇌ C=CCS(=O)(=O)NCC(F)(F)F", "type": "hydrogenation of the C#C bond to C=C", "heat_of_reaction_ev": -1.891, "gibbs_energy_of_reaction_ev": -1.517, "log10_k": 25.6}
{"reaction": "C#CCS(=O)(=O)NCC(F)(F)F + chlorine, ClCl ⇌ C#CCS(=O)(=O)NC(Cl)C(F)(F)F + hydrogen chloride, Cl", "type": "chlorination of a saturated carbon", "heat_of_reaction_ev": -1.134, "gibbs_energy_of_reaction_ev": -1.095, "log10_k": 18.5}
{"reaction": "C#CCS(=O)(=O)NCC(F)(F)F + methane, C ⇌ C#CCS(=O)(=O)NCC + fluoroform, FC(F)F", "type": "exchange of groups with methane", "heat_of_reaction_ev": 0.265, "gibbs_energy_of_reaction_ev": 0.167, "log10_k": -2.8}
{"reaction": "C#CCS(=O)(=O)NCC1CC1 + hydrogen, [H][H] ⇌ C#CCS(=O)(=O)NCC(C)C", "type": "opening of the three-membered ring with hydrogen", "heat_of_reaction_ev": -1.628, "gibbs_energy_of_reaction_ev": -1.284, "log10_k": 21.7}
{"reaction": "C#CCS(=O)(=O)NCC1CC1 + methane, C ⇌ C#CCS(=O)(=O)NC + methylcyclopropane, CC1CC1", "type": "exchange of groups with methane", "heat_of_reaction_ev": 0.235, "gibbs_energy_of_reaction_ev": 0.128, "log10_k": -2.2}
{"reaction": "C#CCS(=O)(=O)NCC1CC1 + chlorine, ClCl ⇌ C#CCS(=O)(=O)NCC1CC1Cl + hydrogen chloride, Cl", "type": "chlorination of a saturated carbon", "heat_of_reaction_ev": -1.158, "gibbs_energy_of_reaction_ev": -1.126, "log10_k": 19.0}
{"reaction": "C#CCS(=O)(=O)NCC1CC1 + hydrogen, [H][H] ⇌ C=CCS(=O)(=O)NCC1CC1", "type": "hydrogenation of the C#C bond to C=C", "heat_of_reaction_ev": -1.860, "gibbs_energy_of_reaction_ev": -1.474, "log10_k": 24.9}
{"reaction": "C#CCS(=O)(=O)NCC=O + hydrogen cyanide, C#N ⇌ C#CCS(=O)(=O)NCC(O)C#N", "type": "addition of hydrogen cyanide to the carbonyl group", "heat_of_reaction_ev": -0.627, "gibbs_energy_of_reaction_ev": -0.123, "log10_k": 2.1}
{"reaction": "C#CCS(=O)(=O)NCC=O + hydrogen, [H][H] ⇌ C#CCS(=O)(=O)NCCO", "type": "hydrogenation of the C=O bond", "heat_of_reaction_ev": -0.815, "gibbs_energy_of_reaction_ev": -0.447, "log10_k": 7.5}
{"reaction": "C#CCS(=O)(=O)NCC=O + methane, C ⇌ C#CCS(=O)(=O)NC + acetaldehyde, CC=O", "type": "exchange of groups with methane", "heat_of_reaction_ev": 0.134, "gibbs_energy_of_reaction_ev": 0.022, "log10_k": -0.4}
{"reaction": "C#CCS(=O)(=O)NCC=O + hydrogen, [H][H] ⇌ C=CCS(=O)(=O)NCC=O", "type": "hydrogenation of the C#C bond to C=C", "heat_of_reaction_ev": -1.869, "gibbs_energy_of_reaction_ev": -1.483, "log10_k": 25.1}
{"reaction": "C#CCS(=O)(=O)NCCC + hydrogen, [H][H] ⇌ C=CCS(=O)(=O)NCCC", "type": "hydrogenation of the C#C bond to C=C", "heat_of_reaction_ev": -1.860, "gibbs_energy_of_reaction_ev": -1.477, "log10_k": 25.0}
{"reaction": "C#CCS(=O)(=O)NCCC + chlorine, ClCl ⇌ C#CCS(=O)(=O)NC(Cl)CC + hydrogen chloride, Cl", "type": "chlorination of a saturated carbon", "heat_of_reaction_ev": -1.434, "gibbs_energy_of_reaction_ev": -1.390, "log10_k": 23.5}
{"reaction": "C#CCS(=O)(=O)NCCC + chlorine, ClCl ⇌ C#CCS(=O)(=O)NCC(C)Cl + hydrogen chloride, Cl", "type": "chlorination of a saturated carbon", "heat_of_reaction_ev": -1.405, "gibbs_energy_of_reaction_ev": -1.364, "log10_k": 23.1}
{"reaction": "C#CCS(=O)(=O)NCCC + methane, C ⇌ acetylene, C#C + CCCNS(=O)(=O)CC", "type": "exchange of groups with methane", "heat_of_reaction_ev": 0.159, "gibbs_energy_of_reaction_ev": 0.151, "log10_k": -2.5}